## Conformers, calculated (isolated molecules, atoms numbered as in the SMILES, hydrogens last, machine-learned potential, ±0.1 kcal/mol)

### FC(F)COc1cncnn1

conformer	shape	ΔE (kcal/mol)
1	F1-C2-C4-O5 60°; C2-C4-O5-C6 80°; C4-O5-C6-C7 176°	0.00
2	F1-C2-C4-O5 68°; C2-C4-O5-C6 -180°; C4-O5-C6-C7 178°	0.20
3	F1-C2-C4-O5 -59°; C2-C4-O5-C6 -179°; C4-O5-C6-C7 180°	1.03
4	F1-C2-C4-O5 -56°; C2-C4-O5-C6 97°; C4-O5-C6-C7 -174°	1.85
5	F1-C2-C4-O5 174°; C2-C4-O5-C6 94°; C4-O5-C6-C7 -6°	6.20

### FC(F)COc1nn[nH]n1

conformer	shape	ΔE (kcal/mol)
1	F1-C2-C4-O5 -179°; C2-C4-O5-C6 -82°; C4-O5-C6-N7 5°	0.00
2	F1-C2-C4-O5 173°; C2-C4-O5-C6 178°; C4-O5-C6-N7 1°	0.20
3	F1-C2-C4-O5 -172°; C2-C4-O5-C6 -179°; C4-O5-C6-N7 -178°	0.52
4	F1-C2-C4-O5 -178°; C2-C4-O5-C6 81°; C4-O5-C6-N7 176°	0.74
5	F1-C2-C4-O5 60°; C2-C4-O5-C6 -180°; C4-O5-C6-N7 0°	1.46

### FC(F)COc1nnsn1

conformer	shape	ΔE (kcal/mol)
1	F1-C2-C4-O5 -69°; C2-C4-O5-C6 178°; C4-O5-C6-N7 179°	0.00
2	F1-C2-C4-O5 -180°; C2-C4-O5-C6 80°; C4-O5-C6-N7 177°	0.18
3	F1-C2-C4-O5 -67°; C2-C4-O5-C6 99°; C4-O5-C6-N7 -174°	0.76
4	F1-C2-C4-O5 -70°; C2-C4-O5-C6 178°; C4-O5-C6-N7 0°	0.82
5	F1-C2-C4-O5 60°; C2-C4-O5-C6 180°; C4-O5-C6-N7 1°	2.06